# Bonds broken and formed, computed (isolated molecules, 298.15 K, bond dissociation enthalpies in kcal/mol, ±0.5 kcal/mol)

COC(=O)COCO + [H][H] → OCO + COC(C)=O; broken O-C in COC(=O)COCO 79.6, H-H in [H][H] 104.1; formed O-H in OCO 105.0, C-H in COC(C)=O 98.5; ΔH 183.7 - 203.5 = -19.8 kcal/mol

CC#CC(CC(C)(C)C)=NC + Cl → CC(C)(C)CCl + CC#CC=NC; broken C-C in CC#CC(CC(C)(C)C)=NC 86.3, Cl-H in Cl 103.0; formed C-Cl in CC(C)(C)CCl 86.1, C-H in CC#CC=NC 93.3; ΔH 189.3 - 179.4 = 9.9 kcal/mol

C=CCOC(C)=O + ClCl → C=CCOC(=O)CCl + Cl; broken C-H in C=CCOC(C)=O 98.5, Cl-Cl in ClCl 57.8; formed C-Cl in C=CCOC(=O)CCl 76.3, H-Cl in Cl 103.0; ΔH 156.3 - 179.3 = -23.0 kcal/mol